**Calculated geometry and vibrations (isolated molecules, Å, at the energy minimum)**

Cc1ccc(S(=O)(=O)N[C@@H]2CCCCS2)nc1, C11H16N2O2S2

Vibrational wavenumbers, cm⁻¹: 14, 33, 34, 50, 74, 78, 139, 164, 192, 206, 250, 275, 302, 322, 329, 362, 380, 408, 410, 434, 442, 468, 503, 553, 559, 572, 644, 675, 694, 720, 759, 827, 833, 851, 854, 885, 926, 944, 969, 981, 997, 1012, 1042, 1047, 1068, 1089, 1102, 1130, 1136, 1148, 1155, 1199, 1211, 1246, 1253, 1272, 1283, 1288, 1317, 1321, 1347, 1377, 1386, 1395, 1405, 1412, 1422, 1462, 1472, 1481, 1488, 1496, 1500, 1500, 1501, 1614, 1636, 3023, 3032, 3034, 3039, 3044, 3077, 3079, 3086, 3094, 3106, 3113, 3132, 3165, 3182, 3227, 3584
Zero-point energy: 7.274 eV
Entropy at 298.15 K (vibrations below 60 cm^-1 counted as 60): 551.1 J/(mol K)
Rotational constants (GHz): 0.594, 0.272, 0.208

33
Cc1ccc(S(=O)(=O)N[C@@H]2CCCCS2)nc1
C 1.119 2.114 -3.136
H -1.992 -3.528 2.114
H -0.597 -2.818 4.055
C -2.053 -2.508 2.500
C -0.906 3.609 -3.358
S -1.082 -1.572 0.070
H 0.587 -3.213 1.896
O 2.693 0.641 1.220
O 3.565 -0.516 -0.814
N 1.544 -1.315 0.285
H -1.089 3.220 -4.358
H -2.881 -2.475 3.211
C -2.357 -1.557 1.354
H 1.380 2.321 -4.166
H -0.443 4.590 -3.463
C 1.528 1.052 -1.056
C 1.915 1.273 -2.370
C -0.755 -2.145 3.211
H -2.465 -0.535 1.723
H 1.562 -2.022 -0.435
H -0.843 -1.137 3.627
H -3.280 -1.827 0.844
H -1.865 3.743 -2.862
H -1.185 2.786 -0.770
H 0.291 -0.207 1.492
H 2.804 0.802 -2.759
S 2.486 -0.029 -0.018
H 1.367 -1.949 2.848
C -0.303 2.373 -1.245
C 0.462 -2.202 2.294
N 0.450 1.580 -0.486
C -0.020 2.685 -2.576
C 0.363 -1.232 1.128

CS(=O)(=O)c1cncc(Br)c1, C6H6BrNO2S

Vibrational wavenumbers, cm⁻¹: 30, 101, 112, 173, 209, 234, 261, 289, 316, 348, 434, 444, 461, 538, 564, 653, 708, 766, 820, 917, 956, 976, 977, 986, 1036, 1114, 1122, 1182, 1208, 1242, 1327, 1354, 1387, 1441, 1452, 1460, 1462, 1597, 1609, 3060, 3165, 3177, 3193, 3198, 3213
Zero-point energy: 3.179 eV
Entropy at 298.15 K (vibrations below 60 cm^-1 counted as 60): 430.6 J/(mol K)
Rotational constants (GHz): 1.567, 0.342, 0.300

17
CS(=O)(=O)c1cncc(Br)c1
H 0.408 1.936 -1.179
N -1.236 0.933 -1.927
C 0.247 -0.027 -0.319
C -0.160 1.017 -1.142
C 1.046 0.884 2.174
H 0.607 1.848 1.933
H -0.137 -2.052 0.307
C -1.929 -0.205 -1.912
C -0.461 -1.222 -0.305
C -1.573 -1.299 -1.125
H 1.903 1.010 2.832
O 2.543 1.105 0.069
O 2.143 -1.164 1.023
H 0.318 0.213 2.621
H -2.797 -0.258 -2.554
S 1.681 0.152 0.698
Br -2.604 -2.870 -1.195

C[S@@](=O)CBC(N)=O, C3H8BNO2S

Vibrational wavenumbers, cm⁻¹: 56, 80, 103, 129, 178, 216, 230, 302, 361, 383, 458, 499, 616, 629, 692, 716, 732, 818, 860, 940, 953, 971, 1060, 1088, 1118, 1166, 1208, 1335, 1402, 1454, 1474, 1478, 1617, 1676, 2677, 3037, 3043, 3102, 3150, 3160, 3536, 3680
Zero-point energy: 3.247 eV
Entropy at 298.15 K (vibrations below 60 cm^-1 counted as 60): 410.6 J/(mol K)
Rotational constants (GHz): 3.511, 1.108, 0.949

16
C[S@@](=O)CBC(N)=O
H -0.343 -1.892 0.416
H -0.280 2.826 -2.108
H -1.581 -0.719 0.916
C -0.681 -0.860 0.311
H 1.561 -1.731 1.820
C -1.006 0.995 -1.643
O -2.219 1.246 -1.600
S 0.604 0.242 0.924
N -0.038 1.862 -1.954
B -0.967 -0.488 -1.198
H 2.044 -0.264 2.717
H 0.418 -0.956 2.971
H -1.297 -1.314 -1.982
H 0.906 1.609 -1.706
O 1.663 0.235 -0.131
C 1.217 -0.792 2.249